## Reaction energies (calculated, isolated molecules, 298.15 K, ±0.6 kcal/mol)

reaction: heat of reaction (kcal/mol); ΔG (kcal/mol)
O=CC=CC=CBr + [H][H] (hydrogen) -> OCC=CC=CBr: -14.1; -5.6
O=CC=CC=CBr + Br (hydrogen bromide) -> O=CC(Br)CC=CBr: -7.9; 2.6
O=CC=CC=CBr + C (methane) -> C=CBr + CC=CC=O: 7.9; 5.9
O=CC=CC=CBr + Br (hydrogen bromide) -> O=CC=CC(Br)CBr: -13.3; -2.7
O=CC=CC=CBr + C (methane) -> C=CC=O (acrolein) + CC=CBr: 8.5; 6.3
O=CC=CC=CBr + CN (methylamine) -> CN=CC=CC=CBr + O (water): -5.8; -4.5
O=CC=CC=CBr + Cl (hydrogen chloride) -> O=CC=CC=CCl + Br (hydrogen bromide): 1.1; 1.1
O=CC=CC=CBr + C=C (ethylene) -> O=CC1C=CC(Br)CC1: -39.6; -25.4
O=CC=CC=CC(F)F + CN (methylamine) -> CN=CC=CC=CC(F)F + O (water): -6.6; -5.3
O=CC=CC=CC(F)F + BrBr (bromine) -> O=CC=CC(Br)C(Br)C(F)F: -21.0; -9.0
O=CC=CC=CC(F)F + C=C (ethylene) -> O=CC1C=CC(C(F)F)CC1: -38.7; -24.2
O=CC=CC=CC(F)F + [H][H] (hydrogen) -> O=CC=CCCC(F)F: -27.1; -18.3
O=CC=CC=CC(F)F + [H][H] (hydrogen) -> O=CCCC=CC(F)F: -23.0; -14.5
O=CC=CC=CC(F)F + O (water) -> O=CCC(O)C=CC(F)F: -3.3; 8.4
O=CC=CC=CC(F)F + ClCl (chlorine) -> O=CC=CC=CC(F)(F)Cl + Cl (hydrogen chloride): -29.2; -28.3
O=CC=CC=CC(F)F + C (methane) -> C=CC=CC(F)F + CC=O (acetaldehyde): 6.1; 3.9
O=CC=CC=CC=O + [H][H] (hydrogen) -> O=CC=CCCC=O: -23.1; -15.0
O=CC=CC=CC=O + Cl (hydrogen chloride) -> O=CC=CCC(Cl)C=O: -5.9; 4.1
O=CC=CC=CC=O + Cl (hydrogen chloride) -> O=CC=CC(Cl)CC=O: -6.6; 3.5
O=CC=CC=CC=O + BrBr (bromine) -> O=CC=CC(Br)C(Br)C=O: -16.3; -5.6
O=CC=CC=CC=O + C (methane) -> C=CC=O (acrolein) + CC=CC=O: 7.8; 5.4
O=CC=CC=CC=O + NO (hydroxylamine) -> O=CC=CC=CC=NO + O (water): -14.3; -13.2
O=CC=CC=CC=O + [H][H] (hydrogen) -> O=CC=CC=CCO: -14.8; -6.8
O=CC=CC=CC=O + OO (hydrogen peroxide) -> O=CC=CC=CC(=O)O + O (water): -87.0; -86.1